Geometry and vibrations of NS(=O)(=O)[C@H]1CSC[C@@H]2CC[C@@H]21, C7H13NO2S2 (computed, isolated molecules, Å, at the energy minimum)

Vibrational wavenumbers, cm⁻¹: 57, 84, 142, 162, 176, 224, 231, 259, 299, 328, 350, 378, 412, 471, 510, 560, 597, 641, 650, 716, 759, 787, 799, 818, 865, 903, 922, 942, 964, 991, 1014, 1069, 1084, 1090, 1107, 1152, 1182, 1190, 1200, 1217, 1242, 1252, 1265, 1272, 1278, 1305, 1305, 1333, 1380, 1392, 1407, 1464, 1473, 1493, 1511, 1593, 3035, 3048, 3057, 3064, 3067, 3075, 3082, 3097, 3123, 3125, 3142, 3536, 3648
Zero-point energy: 5.602 eV
Entropy at 298.15 K (vibrations below 60 cm^-1 counted as 60): 444.9 J/(mol K)
Rotational constants (GHz): 1.198, 0.582, 0.456

25
NS(=O)(=O)[C@H]1CSC[C@@H]2CC[C@@H]21
H 1.3245 -2.8017 -2.6197
H -1.3454 2.6003 -0.9560
S 0.9711 2.0878 -1.1664
O -0.9367 -2.2459 -1.7914
H -1.3443 -0.4136 2.6078
C -0.8854 1.4613 0.8130
H -0.4600 0.4451 -2.1902
C 0.4818 0.4185 -1.6413
C 0.0004 1.2255 2.0515
H 1.0558 1.3327 1.8014
S 0.1408 -2.1684 -0.8533
H 1.3107 -0.4306 0.1393
H -1.7194 -0.5235 0.1561
H -0.2183 1.8073 2.9438
H 0.2805 -1.0264 2.2513
C -0.4465 -0.2542 2.0137
O 0.1380 -2.9437 0.3476
N 1.5286 -2.5124 -1.6739
H 2.0824 -3.1930 -1.1739
C -0.5279 2.4878 -0.2417
C 0.3625 -0.4561 -0.4013
H 1.2616 0.0459 -2.3031
H -0.3513 3.4604 0.2188
H -1.9051 1.6623 1.1495
C -0.7987 -0.0654 0.5185